Computed geometry (gas phase, Å, at the energy minimum):

**SC/C=C/Oc1ccccc1, C9H10OS**

Rotational constants (GHz): 3.737, 0.317, 0.300

21
SC/C=C/Oc1ccccc1
H 2.1240 -2.7798 -2.6277
C 0.6458 1.0698 1.0333
H 1.5957 -1.1587 -3.0659
S 0.2971 -2.9258 -4.0789
C -1.5832 1.7822 2.5427
H 1.5221 0.7735 0.4760
C 0.6885 2.1812 1.8723
H 0.4319 0.0818 -1.3914
H -0.3784 3.4056 3.2748
H 0.1593 -2.9549 -0.9880
H 1.6017 2.7554 1.9400
C -0.5297 0.3334 0.9462
C 0.1461 -0.8649 -0.9468
C 0.4853 -2.0414 -1.4674
H -0.7479 -2.0938 -4.0145
O -0.6569 -0.7817 0.1558
H -2.5390 0.0802 1.6200
C -0.4196 2.5436 2.6253
C 1.2508 -2.1376 -2.7394
H -2.4494 2.0523 3.1297
C -1.6441 0.6795 1.7039

**C[C@H]1NC[C@H](N(C)C)N1, C6H15N3**

Rotational constants (GHz): 3.272, 1.075, 0.872

24
C[C@H]1NC[C@H](N(C)C)N1
H -1.7284 1.5423 -1.3127
H -0.0138 2.4413 -0.1141
H 0.5739 -2.1661 1.2451
H 0.6955 -1.1389 2.6911
H -3.0717 -0.4230 -1.6921
H -2.2206 -1.9113 -2.1221
C 0.1439 1.4469 -0.5255
C -2.1832 -0.8260 -2.1836
C 2.1227 0.7535 1.5156
H 1.1457 1.3962 -0.9517
C -0.9356 -0.3023 -1.5199
H 1.6672 1.0961 2.4592
H -0.4834 0.6736 1.4517
N -0.8582 -0.6827 -0.1039
H 3.1004 0.3345 1.7441
N 1.3069 -0.2531 0.8570
H -0.0462 -0.7037 -2.0103
H 2.2664 1.6190 0.8724
N -0.8279 1.1542 -1.5771
H -1.7865 -0.6169 0.2955
H 2.1625 -1.8068 1.9470
C 1.1732 -1.4056 1.7337
C 0.0044 0.3100 0.5307
H -2.2072 -0.5310 -3.2299

**N[C@H](C(=O)O)N(CF)c1c(F)cc(Cl)nc1O, C8H8ClF2N3O3**

Rotational constants (GHz): 0.762, 0.252, 0.229

25
N[C@H](C(=O)O)N(CF)c1c(F)cc(Cl)nc1O
C 0.8955 -0.6441 1.7032
H 0.6191 2.5008 1.5391
C 0.9210 -0.8442 -3.2083
O -0.7622 -2.3848 -0.5729
H -0.9605 -3.1077 -1.1801
C 0.3228 -0.3074 -0.6002
Cl 1.2773 -1.2233 -4.8509
C -0.7793 1.0835 1.1115
N -0.0721 1.9425 2.0184
C 1.3521 0.3661 -2.6923
N -0.0220 -0.1169 0.7543
H -1.0614 1.5533 0.1604
N 0.2347 -1.7532 -2.5300
C -0.0532 -1.4771 -1.2701
C -2.1159 0.6976 1.7731
O -2.7419 1.4769 2.4361
F 1.4086 1.7519 -0.8070
H -1.8421 -0.9987 1.0281
H 0.5189 -0.4704 2.7065
H 1.0581 -1.7018 1.5082
O -2.5481 -0.5368 1.5113
C 1.0365 0.6033 -1.3647
H 1.9061 1.0809 -3.2776
F 2.1412 -0.0312 1.6084
H -0.7333 2.5407 2.4954

**c1cnc2c(n1)CC[C@H]1CCN[C@@H]21, C10H13N3**

Rotational constants (GHz): 1.719, 0.658, 0.502

26
c1cnc2c(n1)CC[C@H]1CCN[C@@H]21
C -0.5621 -0.6162 -0.8412
H -1.7521 -0.2204 0.8544
H 2.7092 -1.2477 -0.5838
N -1.5536 -0.6617 -1.7347
H 2.4389 0.1107 1.5362
H 1.7850 0.9481 0.1330
C -0.8318 0.1808 0.4023
C 1.6527 0.0783 0.7806
H 0.1640 -0.6716 2.1270
H 0.0246 -2.6427 -3.9312
C 1.7631 -1.1935 -0.0471
C -0.1364 -2.0539 -3.0381
C -1.3315 -1.3765 -2.8363
N -0.9692 1.6046 0.1034
H 1.0079 2.1058 2.1414
H -0.1641 1.3861 3.2373
H -0.8967 3.3041 1.3510
H -2.0006 2.0380 1.9172
C 0.2881 0.1767 1.4513
N 0.8590 -2.0090 -2.1541
C 0.0891 1.5219 2.1878
C -1.0386 2.2278 1.4224
H -2.1252 -1.4150 -3.5703
C 0.6518 -1.2814 -1.0528
H 1.7196 -2.0710 0.6051
H -1.7911 1.7778 -0.4607

**CC(=O)O[C@H]1C[C@@H]1/C=C\Oc1ccccc1, C13H14O3**

Rotational constants (GHz): 1.175, 0.203, 0.185

30
CC(=O)O[C@H]1C[C@@H]1/C=C\Oc1ccccc1
H 3.2283 -0.3784 -0.6806
H 3.7685 -2.5741 -4.3348
H -3.8201 0.4687 0.1158
H 1.3691 -3.1789 -4.3016
H -0.7797 1.0920 0.1660
C -2.3732 1.0770 1.6633
C 1.7868 -2.5714 -3.5113
C 2.8418 -0.9903 -1.4824
H -1.4931 4.1873 3.9304
H 0.0759 3.5186 4.4459
C 3.6537 -1.4326 -2.5164
C -0.3659 -1.5639 -0.0716
H -2.7573 0.4068 2.4175
H 4.6994 -1.1600 -2.5247
C 3.1320 -2.2288 -3.5334
H -3.0170 2.0865 -0.1741
O 0.7430 -0.8451 -0.4380
C -2.9865 1.1254 0.3151
C -1.0561 2.2411 3.1878
H -2.2583 -1.5941 0.7488
O -1.9427 2.3227 2.1674
O -0.6887 1.2005 3.6624
H -0.1599 4.1277 2.7887
C -0.6246 3.6084 3.6239
C -1.6142 0.4976 0.5079
H -0.2677 -2.6392 -0.1403
C 0.9576 -2.1284 -2.4835
C -1.4524 -0.9592 0.4043
C 1.4962 -1.3444 -1.4699
H -0.0949 -2.3716 -2.4826

**O=S(=O)(N[C@H]1CS[C@@H]1NC[C@H]1NC[C@H]2CC[C@H]21)c1ccccn1, C15H22N4O2S2**

Rotational constants (GHz): 0.322, 0.191, 0.170

45
O=S(=O)(N[C@H]1CS[C@@H]1NC[C@H]1NC[C@H]2CC[C@H]21)c1ccccn1
H 3.8823 1.5033 0.2881
H -3.0736 -0.1688 1.2820
H 2.7469 1.7968 -1.0478
H -0.1447 -1.4147 4.1157
C -1.7656 -2.5863 1.8700
H 0.1981 1.2799 2.7433
N -0.2948 0.5764 -2.3758
H 1.5549 2.4697 -5.2038
C 1.7149 1.0168 -3.6278
C -0.3076 2.1685 -4.1717
O 1.1754 -2.1047 -1.9139
H -2.8327 -2.3261 0.0088
C -1.7558 -1.1928 2.5812
O 3.2108 -0.6705 -1.8369
H -1.9086 1.8268 0.7686
H -2.5475 -3.2880 2.1494
H -1.9751 1.6261 -2.9241
H -2.4645 -1.0587 3.3958
C 1.0385 1.9394 -4.4167
C -1.8036 -2.2518 0.3800
C 1.8326 0.6835 0.6160
C -1.5838 1.2678 1.6505
C 0.9971 0.3689 -2.6317
C -0.9273 1.4663 -3.1435
S 1.8127 -0.8626 -1.6167
H 2.1910 0.4029 1.6094
H -2.1795 1.6454 2.4849
H 0.3961 -3.1132 1.6946
C -0.2953 -1.4619 3.0389
C -0.3627 -2.8857 2.4425
S 2.0174 3.0465 0.9097
C 0.7087 1.7194 0.8129
N -1.3202 -0.8655 0.3305
H -1.4929 -0.4242 -0.5673
H -0.3634 -3.6732 3.1929
N -0.2019 1.6276 1.8880
H -1.1664 -2.8990 -0.2223
C 2.8435 1.6688 0.0263
H 0.1514 1.8558 -0.1144
H 2.7630 0.7964 -3.7603
H -0.8723 2.8784 -4.7573
N 1.4590 -0.5384 -0.0867
H 0.4806 -0.8134 0.1341
C -1.9824 -0.1971 1.4502
H 0.4473 -0.8352 2.5545